Proton affinities, calculated (isolated molecules, 298.15 K, ±0.02 eV)

**CN(C)COC(=O)CN(C)C**

ion formed	atom	proton affinity (eV)
CN(C)COC(=O)C[NH+](C)C	N	10.122
CN(C)CC(=O)OC[NH+](C)C	N	9.845

**CN(C)COC(=O)COO**

ion formed	atom	proton affinity (eV)
C[NH+](C)COC(=O)COO	N	9.586